# Tautomers, calculated (isolated molecules, 298.15 K, ±1.7 kJ/mol)

tautomer A                     tautomer B                   ΔH (A to B) (kJ/mol)  ΔG (A to B) (kJ/mol)
CC(C)(C)C1=C(O)OC(c2ccccc2)C1  CC(C)(C)C1CC(c2ccccc2)OC1=O  -105.0                -103.3
CC(=CO)OC(F)(F)F               CC(C=O)OC(F)(F)F             -26.5                 -28.7
C=CC=C(SC)C(O)=S               C=CC=C(SC)C(=O)S             -21.3                 -22.4
OB(O)c1nn[nH]n1                OB(O)c1nnn[nH]1              -31.7                 -31.2